Reaction enthalpies from bond strengths, calculated (gas phase, 298.15 K, bond dissociation enthalpies in kcal/mol, machine-learned potential, ±0.5 kcal/mol)

CSc1cc(C(F)(F)F)no1 + S → FC(F)(F)c1cc(S)on1 + CS: ΔH 4.9 kcal/mol
  broken: C-S in CSc1cc(C(F)(F)F)no1 94.1, S-H in S 90.9
  formed: C-S in FC(F)(F)c1cc(S)on1 94.0, S-H in CS 86.1